**Enthalpies of isomers, calculated (isolated molecules, 298.15 K)**

C5H4O2S (±0.4 kcal/mol):

isomer         ΔH relative to the lowest isomer listed (kcal/mol)
O=C(O)c1ccsc1  0.0
O=C(O)c1cccs1  0.7
O=Cc1cscc1O    18.2
O=Cc1ccc(O)s1  24.0
O=c1ccoc(S)c1  31.7
O=Cc1ccc(S)o1  33.6
O=Cc1cocc1S    34.3

C6H6N4O5 (±0.7 kcal/mol):

isomer                              ΔH relative to the lowest isomer listed (kcal/mol)
COC(=O)[C@@H](C=O)OC(=O)c1nn[nH]n1  0.0
O=C(O)n1cc(C/C=N\O)nc1[N+](=O)[O-]  57.4
COC(=O)/C(=N\OC(C)=O)c1nnon1        58.2
Nc1onc(C(=O)O/C=N\O)c1/C=N/O        59.4

C13H20N4O3S2 (±0.3 kcal/mol):

isomer                                         ΔH relative to the lowest isomer listed (kcal/mol)
CCOc1cnnc2c1[C@@H](S)CCN2CO[C@H]1SNC[C@@H]1O   0.0
CCOc1cnnc2c1[C@@H](S)CCN2CO[C@H]1SNC[C@H]1O    0.7
CCOc1cnnc2c1[C@@H](S)CCN2CO[C@@H]1SNC[C@@H]1O  3.0
CCOc1cnnc2c1[C@@H](S)CCN2CO[C@@H]1SNC[C@H]1O   3.6

C10H12N6O (±0.3 kcal/mol):

isomer                      ΔH relative to the lowest isomer listed (kcal/mol)
O/N=C\c1cn(CCCc2ccnnn2)cn1  0.0
O/N=C/c1cn(CCCc2ccnnn2)cn1  2.2

C2H2O2 (±0.2 kcal/mol):

isomer  ΔH relative to the lowest isomer listed (kcal/mol)
O=CC=O  0.0
O=C=CO  15.2

C11H11F3 (±0.2 kcal/mol):

isomer                   ΔH relative to the lowest isomer listed (kcal/mol)
FC(F)(F)C/C=C/Cc1ccccc1  0.0
FC(F)(F)C/C=C\Cc1ccccc1  1.2

C14H16F3N3O3 (±0.3 kcal/mol):

isomer                                                ΔH relative to the lowest isomer listed (kcal/mol)
O=C(N[C@@H]1CCO[C@@]2(O)CCC[C@@H]12)c1ccnnc1C(F)(F)F  0.0
O=C(N[C@@H]1CCO[C@]2(O)CCC[C@H]12)c1ccnnc1C(F)(F)F    2.2
O=C(N[C@@H]1CCO[C@@]2(O)CCC[C@H]12)c1ccnnc1C(F)(F)F   2.9
O=C(N[C@@H]1CCO[C@]2(O)CCC[C@@H]12)c1ccnnc1C(F)(F)F   4.4

C7H8O3S (±0.5 kcal/mol):

isomer                   ΔH relative to the lowest isomer listed (kcal/mol)
COCc1ccc(C(=O)O)s1       0.0
O=C(CO)[C@@H](O)c1cccs1  10.1